# Bond dissociation enthalpies of CC(C)c1nccc(S)n1 (computed, gas phase, 298.15 K, from a machine-learned potential, ±0.5 kcal/mol)

bond: radicals formed, bond dissociation enthalpy (kcal/mol)
- C-C: [CH3] + C[CH]c1nccc(S)n1, 78.0
- C-C: C[CH]C + Sc1ccn[c]n1, 100.8
- C-S: CC(C)c1n[c]ccn1 + [SH], 84.8
- C-H: [CH2]C(C)c1nccc(S)n1 + [H], 102.4
- C-H: C[C](C)c1nccc(S)n1 + [H], 86.0
- C-H: CC(C)c1n[c]cc(S)n1 + [H], 106.6
- C-H: CC(C)c1nc[c]c(S)n1 + [H], 114.9
- S-H: CC(C)c1nccc([S])n1 + [H], 89.1